Computed proton affinities (gas phase, 298.15 K, from a machine-learned potential, ±0.6 kcal/mol):

**CSc1cccc2cc(C(C)C)[nH]c12**

ion formed	atom	proton affinity (kcal/mol)
C[SH+]c1cccc2cc(C(C)C)[nH]c12	S	203.9

**CSc1cccc2cc(C)[nH]c12**

ion formed	atom	proton affinity (kcal/mol)
C[SH+]c1cccc2cc(C)[nH]c12	S	203.1